**Interaction energies, calculated (isolated molecules, molecules kept rigid in the shapes that they have in contact, zero with the same shapes far apart, ±0.1 kcal/mol)**

C=C[C@@H]1C[C@@H]1N and acetone (CC(C)=O), N···C

distance (Å)  energy (kcal/mol)
2.71          -3.2
2.91          -5.5
3.11          -6.0
3.31          -5.7
3.51          -5.0
3.81          -4.0
4.11          -3.0
4.61          -1.9
5.11          -1.2
6.11          -0.6
7.11          -0.3
9.11          -0.1

ethane (CC) and toluene (Cc1ccccc1), C···C

distance (Å)  energy (kcal/mol)
3.24          -1.0
3.44          -2.3
3.64          -2.6
3.84          -2.4
4.04          -2.1
4.34          -1.6
4.64          -1.2
5.14          -0.7
5.64          -0.4
6.64          -0.2
7.64          -0.1
9.64          0.0

methylamine (CN) and hydrogen cyanide (C#N), N···H

distance (Å)  energy (kcal/mol)
1.66          -3.6
1.86          -6.5
2.06          -7.2
2.26          -6.8
2.46          -6.1
2.76          -4.8
3.06          -3.7
3.56          -2.4
4.06          -1.6
5.06          -0.8
6.06          -0.4
8.06          -0.2

N#CNC(=O)O and formamide (NC=O), H···O

distance (Å)  energy (kcal/mol)
1.22          -3.8
1.42          -14.8
1.62          -17.1
1.82          -15.9
2.02          -13.7
2.32          -10.3
2.62          -7.6
3.12          -4.7
3.62          -3.1
4.62          -1.6
5.62          -0.9
7.62          -0.4

CC(=C=O)CN and benzonitrile (N#Cc1ccccc1), N···C

distance (Å)  energy (kcal/mol)
2.91          -3.3
3.11          -5.2
3.31          -5.6
3.51          -5.4
3.71          -4.8
4.01          -3.7
4.31          -2.8
4.81          -1.6
5.31          -0.9
6.31          -0.3
7.31          -0.1
9.31          0.0

CC(C)/C=C/P and fluoroform (FC(F)F), P···C

distance (Å)  energy (kcal/mol)
3.42          -2.2
3.62          -3.2
3.82          -3.4
4.02          -3.3
4.22          -3.0
4.52          -2.5
4.82          -2.0
5.32          -1.4
5.82          -0.9
6.82          -0.4
7.82          -0.2
9.82          -0.1